Heats of reaction (calculated, isolated molecules, 298.15 K, from a machine-learned potential, ±0.9 kcal/mol)

reaction	heat of reaction (kcal/mol)	Gibbs energy of reaction (kcal/mol)	log10 K
CN(C)c1cccc(OCC2CC2)c1 + nitric acid (O[N+](=O)[O-]) → CN(C)c1cc(OCC2CC2)cc([N+](=O)[O-])c1 + water (O)	-32.4	-31.0	22.7